Conformers of N#C/C=C\C=N\C(N)=O, computed (gas phase, atoms numbered as in the SMILES, hydrogens last, ±0.1 kcal/mol)

conformer: shape | energy above the lowest (kcal/mol)
1: C3-C4-C5-N6 -180°; C5-N6-C7-N8 -180°; N6-C7-N8-H13 180° | 0.00
2: C3-C4-C5-N6 -4°; C5-N6-C7-N8 -179°; N6-C7-N8-H13 0° | 2.50